**Bonds broken and formed, calculated (isolated molecules, 298.15 K, bond dissociation enthalpies in kcal/mol, ±0.5 kcal/mol)**

CC#CC(CS)N=O + chlorine, ClCl -> CC#CC(N=O)C(S)Cl + hydrogen chloride, Cl: ΔH -25.8 kcal/mol
  broken: C-H in CC#CC(CS)N=O 90.4, Cl-Cl in chlorine, ClCl 57.8
  formed: C-Cl in CC#CC(N=O)C(S)Cl 71.0, H-Cl in hydrogen chloride, Cl 103.0

CC(=O)Oc1ccnc(C=O)c1 + hydrogen peroxide, OO -> peracetic acid, CC(=O)OO + O=Cc1cc(O)ccn1: ΔH -9.1 kcal/mol
  broken: O-C in CC(=O)Oc1ccnc(C=O)c1 99.8, O-O in hydrogen peroxide, OO 50.1
  formed: O-O in peracetic acid, CC(=O)OO 45.8, C-O in O=Cc1cc(O)ccn1 113.2

C#CCC(CCl)N=O + chlorine, ClCl -> dichloromethane, ClCCl + C#CCC(Cl)N=O: ΔH -14.8 kcal/mol
  broken: C-C in C#CCC(CCl)N=O 58.4, Cl-Cl in chlorine, ClCl 57.8
  formed: C-Cl in dichloromethane, ClCCl 78.8, C-Cl in C#CCC(Cl)N=O 52.2